**Reaction thermochemistry, computed (gas phase, 298.15 K, ±0.03 eV)**

| reaction | reaction enthalpy (eV) | ΔG (eV) |
| --- | --- | --- |
| C#CC=CC1CCCC1 + ClCl -> C#CC=CC1(Cl)CCCC1 + Cl | -1.384 | -1.334 |